## Reaction energies (calculated, gas phase, 298.15 K, ±0.7 kcal/mol)

reaction,reaction enthalpy (kcal/mol)
N#Cc1ccc(COP(=O)(O)O)cc1 + chlorine (ClCl) -> N#Cc1ccc(COP(=O)(O)O)c(Cl)c1 + hydrogen chloride (Cl),-28.3
N#Cc1ccc(COP(=O)(O)O)cc1 + nitric acid (O[N+](=O)[O-]) -> N#Cc1ccc(COP(=O)(O)O)c([N+](=O)[O-])c1 + water (O),-25.5
C#CCCSCCC(C)=O + methylamine (CN) -> C#CCCSCCC(C)=NC + water (O),-0.3
C#CCCSCCC(C)=O + methane (C) -> C#CCCSC + 2-butanone (CCC(C)=O),3.0
CSCNS(=O)(=O)c1cccc(C(N)=O)c1 + chlorine (ClCl) -> CSCNS(=O)(=O)c1ccc(Cl)c(C(N)=O)c1 + hydrogen chloride (Cl),-25.6
CSCNS(=O)(=O)c1cccc(C(N)=O)c1 + hydrogen peroxide (OO) -> CS(=O)CNS(=O)(=O)c1cccc(C(N)=O)c1 + water (O),-51.6
N#CCC(=O)SCc1ccncc1 + nitric acid (O[N+](=O)[O-]) -> N#CCC(=O)SCc1ccnc([N+](=O)[O-])c1 + water (O),-28.0
N#CCC(=O)SCc1ccncc1 + methane (C) -> acetonitrile (CC#N) + CC(=O)SCc1ccncc1,-3.9
COCNC(=O)NCOC + chlorine (ClCl) -> COCNC(=O)NC(Cl)OC + hydrogen chloride (Cl),-32.7
COCNC(=O)NCOC + chlorine (ClCl) -> COCNC(=O)NCOCCl + hydrogen chloride (Cl),-30.7
CN(C)CC#CCF + chlorine (ClCl) -> CN(C)CC#CC(F)Cl + hydrogen chloride (Cl),-28.2
CN(C)CC#CCF + methane (C) -> fluoromethylacetylene (C#CCF) + CCN(C)C,6.5